**Calculated bonds broken and formed (isolated molecules, 298.15 K, bond dissociation enthalpies in kJ/mol, ±2 kJ/mol)**

COC(=O)CCCC=O + OO -> O + COC(=O)C(O)CCC=O; broken H-C in COC(=O)CCCC=O 394.6, O-O in OO 209.5; formed H-O in O 496.4, C-O in COC(=O)C(O)CCC=O 376.5; ΔH 604.1 - 872.9 = -268.8 kJ/mol